Calculated conformers (gas phase, atoms numbered as in the SMILES, hydrogens last, ±0.4 kJ/mol):

**C[C@@H](O)c1nnnn1[C@H](CN)CCc1ccc(CO)cc1**

| conformer | shape | ΔE (kJ/mol) |
| --- | --- | --- |
| 1 | C1-C2-O3-H26 66°; C1-C2-C4-N5 7°; N7-N8-C9-C10 71°; N8-C9-C10-N11 172°; C9-C10-N11-H30 90° | 0.00 |
| 2 | C1-C2-O3-H26 -166°; C1-C2-C4-N5 84°; N7-N8-C9-C10 -121°; N8-C9-C10-N11 168°; C9-C10-N11-H30 87°; hydrogen bond O19-H···N5 2.22 Å | 6.73 |
| 3 | C1-C2-O3-H26 94°; C1-C2-C4-N5 -96°; N7-N8-C9-C10 73°; N8-C9-C10-N11 170°; C9-C10-N11-H30 164°; hydrogen bond O3-H···N5 2.21 Å | 7.40 |
| 4 | C1-C2-O3-H26 57°; C1-C2-C4-N5 15°; N7-N8-C9-C10 36°; N8-C9-C10-N11 -79°; C9-C10-N11-H30 74° | 9.05 |
| 5 | C1-C2-O3-H26 158°; C1-C2-C4-N5 93°; N7-N8-C9-C10 73°; N8-C9-C10-N11 53°; C9-C10-N11-H30 155°; hydrogen bond O3-H···N11 1.96 Å | 9.56 |

**CN(CCl)[C@@]1(/C=N/O)N[C@@H]2CCC[C@@H]2S1**

| conformer | shape | ΔE (kJ/mol) |
| --- | --- | --- |
| 1 | C1-N2-C3-Cl4 66°; C1-N2-C5-C6 -60°; N2-C5-C6-N7 127°; C6-N7-O8-H22 179° | 0.00 |
| 2 | C1-N2-C3-Cl4 -63°; C1-N2-C5-C6 61°; N2-C5-C6-N7 138°; C6-N7-O8-H22 177° | 2.02 |
| 3 | C1-N2-C3-Cl4 -63°; C1-N2-C5-C6 60°; N2-C5-C6-N7 -97°; C6-N7-O8-H22 180° | 4.09 |
| 4 | C1-N2-C3-Cl4 -65°; C1-N2-C5-C6 -73°; N2-C5-C6-N7 130°; C6-N7-O8-H22 180°; hydrogen bond N9-H···N7 2.15 Å | 4.91 |
| 5 | C1-N2-C3-Cl4 -74°; C1-N2-C5-C6 176°; N2-C5-C6-N7 119°; C6-N7-O8-H22 180°; hydrogen bond N9-H···N7 2.11 Å | 13.66 |

**CN(CCl)[C@@]1(/C=N/O)N[C@H]2CCC[C@H]2S1**

| conformer | shape | ΔE (kJ/mol) |
| --- | --- | --- |
| 1 | C1-N2-C3-Cl4 66°; C1-N2-C5-C6 -60°; N2-C5-C6-N7 126°; C6-N7-O8-H22 179° | 0.00 |
| 2 | C1-N2-C3-Cl4 -72°; C1-N2-C5-C6 170°; N2-C5-C6-N7 119°; C6-N7-O8-H22 180° | 11.05 |
| 3 | C1-N2-C3-Cl4 62°; C1-N2-C5-C6 59°; N2-C5-C6-N7 112°; C6-N7-O8-H22 -179° | 11.70 |
| 4 | C1-N2-C3-Cl4 58°; C1-N2-C5-C6 53°; N2-C5-C6-N7 109°; C6-N7-O8-H22 -179° | 14.48 |
| 5 | C1-N2-C3-Cl4 80°; C1-N2-C5-C6 65°; N2-C5-C6-N7 124°; C6-N7-O8-H22 -180° | 16.88 |

**Nc1ccc(S)o1**

| conformer | shape | ΔE (kJ/mol) |
| --- | --- | --- |
| 1 | H8-N1-C2-C3 23°; C4-C5-S6-H12 106° | 0.00 |
| 2 | H8-N1-C2-C3 -30°; C4-C5-S6-H12 104° | 0.64 |

**O=S(=O)(c1cnnc(Cl)n1)[C@@H]1CC[C@@H]2C[C@@H]2O1**

| conformer | shape | ΔE (kJ/mol) |
| --- | --- | --- |
| 1 | O1-S2-C4-C5 121°; O1-S2-C11-C12 -73° | 0.00 |
| 2 | O1-S2-C4-C5 -11°; O1-S2-C11-C12 61° | 3.55 |
| 3 | O1-S2-C4-C5 3°; O1-S2-C11-C12 -169° | 3.68 |
| 4 | O1-S2-C4-C5 6°; O1-S2-C11-C12 -169° | 9.33 |

**O=S(=O)(c1cnnc(Cl)n1)[C@@H]1CC[C@H]2C[C@H]2O1**

| conformer | shape | ΔE (kJ/mol) |
| --- | --- | --- |
| 1 | O1-S2-C4-C5 117°; O1-S2-C11-C12 -59° | 0.00 |
| 2 | O1-S2-C4-C5 -15°; O1-S2-C11-C12 70° | 0.20 |
| 3 | O1-S2-C4-C5 -15°; O1-S2-C11-C12 -70° | 8.46 |